## Reaction thermochemistry, computed (gas phase, 298.15 K, machine-learned potential, ±4 kJ/mol)

reaction: type | heat of reaction (kJ/mol) | ΔG (kJ/mol)
- CS(=O)(=O)c1ccc2ccc(C(=O)O)nc2c1 -> CS(=O)(=O)c1ccc2cccnc2c1 + carbon dioxide (O=C=O): loss of carbon dioxide | -15 | -62
- CS(=O)(=O)c1ccc2ccc(C(=O)O)nc2c1 + methanol (CO) -> COC(=O)c1ccc2ccc(S(C)(=O)=O)cc2n1 + water (O): esterification with methanol | -9 | -5